Calculated bonds broken and formed (gas phase, 298.15 K, bond dissociation enthalpies in kJ/mol, from a machine-learned potential, ±2 kJ/mol)

CSCC(=O)Cc1ccccc1 + hydrogen chloride, Cl → CSCC(=O)C(Cl)c1ccccc1 + hydrogen, [H][H]; broken C-H in CSCC(=O)Cc1ccccc1 350.1, Cl-H in hydrogen chloride, Cl 431.1; formed C-Cl in CSCC(=O)C(Cl)c1ccccc1 271.4, H-H in hydrogen, [H][H] 435.4; ΔH 781.2 - 706.8 = 74.4 kJ/mol